Reaction thermochemistry (computed, gas phase, 298.15 K, from a machine-learned potential, ±0.019 eV):

reaction: heat of reaction (eV) | ΔG (eV) | log10 K
- CSCC=N + hydrogen, [H][H] ⇌ CSCCN: -0.961 | -0.582 | 9.8
- CSCC=N + methane, C ⇌ C=N + CCSC: 0.403 | 0.330 | -5.6
- CSCC=N + methane, C ⇌ CC=N + dimethyl sulfide, CSC: 0.183 | 0.114 | -1.9
- CSCC=N + hydrogen peroxide, OO ⇌ CS(=O)CC=N + water, O: -2.216 | -2.156 | 36.5
- COC(C)CO ⇌ COC(C)C=O + hydrogen, [H][H]: 0.875 | 0.483 | -8.2
- COC(C)CO + chlorine, ClCl ⇌ COC(CO)CCl + hydrogen chloride, Cl: -1.167 | -1.146 | 19.4
- COC(C)CO + chlorine, ClCl ⇌ COC(C)C(O)Cl + hydrogen chloride, Cl: -1.422 | -1.394 | 23.6
- COC(C)CO ⇌ C=C(C)OC + water, O: 0.166 | -0.297 | 5.0
- CC(=C=O)C1CCC1 + hydrogen, [H][H] ⇌ CCCCC(C)=C=O: -1.457 | -1.153 | 19.5
- CC(=C=O)C1CCC1 + hydrogen, [H][H] ⇌ CCC(C)C(C)=C=O: -1.519 | -1.200 | 20.3
- CC(=C=O)C1CCC1 + chlorine, ClCl ⇌ CC(=C=O)C1CC(Cl)C1 + hydrogen chloride, Cl: -1.382 | -1.359 | 23.0
- CC(=C=O)C1CCC1 + methane, C ⇌ ethane, CC + O=C=CC1CCC1: 0.121 | 0.087 | -1.5
- OC(O)Cl ⇌ O=C(O)Cl + hydrogen, [H][H]: 0.251 | -0.108 | 1.8
- OC(O)Cl + chlorine, ClCl ⇌ OC(O)(Cl)Cl + hydrogen chloride, Cl: -1.140 | -1.112 | 18.8
- OC(O)Cl + water, O ⇌ OC(O)O + hydrogen chloride, Cl: -0.143 | -0.126 | 2.1